Computed conformers (gas phase, atoms numbered as in the SMILES, hydrogens last, machine-learned potential, ±0.4 kJ/mol):

CN1CC[C@@H]2OCNC[C@@]2(Cl)[C@@H]1C#N:

| conformer | shape | ΔE (kJ/mol) |
| --- | --- | --- |
| 1 | C1 on N2 equatorial; O6 on C5 equatorial; C9 on C10 equatorial; Cl11 on C10 axial; C13 on C12 equatorial; C4 on C5 equatorial; Cl11 on C10 axial; C12 on C10 equatorial | 0.00 |
| 2 | differs in other angles | 19.45 |

CN1CC[C@@H]2OCNC[C@@]2(Cl)[C@H]1C#N:

| conformer | shape | ΔE (kJ/mol) |
| --- | --- | --- |
| 1 | C1 on N2 equatorial; O6 on C5 equatorial; C9 on C10 equatorial; Cl11 on C10 axial; C13 on C12 axial; C4 on C5 equatorial; Cl11 on C10 axial; C12 on C10 equatorial | 0.00 |
| 2 | differs in other angles | 21.11 |

CN1CC[C@@H]2OCNC[C@]2(Cl)[C@@H]1C#N:

| conformer | shape | ΔE (kJ/mol) |
| --- | --- | --- |
| 1 | differs in other angles | 0.00 |
| 2 | C1 on N2 axial; O6 on C5 equatorial; C9 on C10 axial; Cl11 on C10 equatorial; C13 on C12 equatorial; C4 on C5 axial; Cl11 on C10 axial; C12 on C10 equatorial | 2.59 |
| 3 | differs in other angles | 22.40 |
| 4 | differs in other angles | 31.17 |

CN1CC[C@@H]2OCNC[C@]2(Cl)[C@H]1C#N:

| conformer | shape | ΔE (kJ/mol) |
| --- | --- | --- |
| 1 | C1 on N2 equatorial; O6 on C5 axial; C9 on C10 equatorial; Cl11 on C10 axial; C13 on C12 equatorial; C4 on C5 equatorial; Cl11 on C10 equatorial; C12 on C10 axial | 0.00 |
| 2 | differs in other angles | 31.60 |

COc1cc(Oc2cnnc(C#N)n2)nnn1:

| conformer | shape | ΔE (kJ/mol) |
| --- | --- | --- |
| 1 | C1-O2-C3-C4 180°; C4-C5-O6-C7 -125°; C5-O6-C7-C8 -160° | 0.00 |
| 2 | C1-O2-C3-C4 -180°; C4-C5-O6-C7 164°; C5-O6-C7-C8 -45° | 3.23 |

CC(=O)CC(O)(O)CN:

| conformer | shape | ΔE (kJ/mol) |
| --- | --- | --- |
| 1 | C1-C2-C4-C5 117°; C2-C4-C5-O6 66°; C4-C5-O6-H15 -45°; C4-C5-O7-H16 -164°; C4-C5-C8-N9 172°; hydrogen bond O6-H···O3 2.00 Å; hydrogen bond O7-H···N9 2.16 Å | 0.00 |
| 2 | C1-C2-C4-C5 121°; C2-C4-C5-O6 62°; C4-C5-O6-H15 -37°; C4-C5-O7-H16 158°; C4-C5-C8-N9 60°; hydrogen bond O6-H···O3 1.92 Å | 7.97 |
| 3 | C1-C2-C4-C5 120°; C2-C4-C5-O6 62°; C4-C5-O6-H15 -38°; C4-C5-O7-H16 168°; C4-C5-C8-N9 -64°; hydrogen bond O6-H···O3 1.93 Å | 9.79 |
| 4 | C1-C2-C4-C5 -178°; C2-C4-C5-O6 64°; C4-C5-O6-H15 -62°; C4-C5-O7-H16 58°; C4-C5-C8-N9 60°; hydrogen bond O6-H···O3 2.24 Å; hydrogen bond O7-H···O3 2.11 Å | 10.54 |
| 5 | C1-C2-C4-C5 -179°; C2-C4-C5-O6 62°; C4-C5-O6-H15 -62°; C4-C5-O7-H16 62°; C4-C5-C8-N9 180°; hydrogen bond O6-H···O3 2.17 Å; hydrogen bond O7-H···O3 2.17 Å | 11.82 |